Geometry (calculated, gas phase, Å, at the energy minimum):

32
C11H19NO
H 0.259 -2.173 2.018
H -0.299 -4.398 -1.301
H -1.416 -1.855 1.541
H 0.877 -2.428 -0.407
H 2.288 1.698 0.299
N -0.811 -2.435 -2.136
H -0.890 0.730 -0.900
H 0.509 1.920 -2.166
H -1.870 -3.734 -0.745
H -0.492 2.812 -0.153
H -1.911 -1.362 -0.665
H 0.614 3.814 0.737
H 2.201 1.416 -2.221
H 2.160 3.122 -0.699
H 1.093 -0.244 0.970
C -0.225 -0.119 -0.711
C 1.310 1.432 -1.595
C -0.665 0.729 1.711
H 1.032 1.886 2.321
H -0.769 0.341 2.728
O 0.986 0.071 -1.400
H -1.623 -2.430 -2.741
C 0.011 -0.322 0.845
C -0.851 -3.493 -1.061
H -0.493 2.733 2.419
C 0.401 2.776 0.476
C -0.183 -2.442 -0.143
C 1.601 2.254 -0.341
C 0.089 2.054 1.792
C -0.874 -1.450 -1.029
H -1.683 0.898 1.345
C -0.375 -1.801 1.214
SMILES: C1CCO[C@@H]2[C@@H](CC1)C[C@H]1CN[C@@H]12

37
C12H19N3O2S
H -3.058 -1.711 0.217
H 0.199 -0.272 -3.834
O -0.066 0.203 -1.874
H 2.038 -2.147 -1.149
C 2.362 -0.218 -0.206
H 2.283 0.807 -0.573
C -3.095 -0.617 0.185
H 0.078 -1.662 -2.752
C -0.179 0.048 0.533
H -0.702 -0.080 2.620
H -2.577 -0.552 -1.922
H -0.617 -1.498 -0.835
H 2.398 0.305 -2.932
N 0.746 3.918 3.473
N 0.933 2.780 3.937
C -2.563 -0.062 1.499
H -1.012 -1.523 1.678
H 2.379 -1.344 -3.534
H -4.139 -0.340 0.038
H 1.114 -1.594 0.880
O 0.314 3.748 2.117
H -3.130 -0.458 2.341
C 2.515 -1.191 -1.390
H -2.372 0.972 -1.080
H 3.284 -0.259 0.375
H 1.525 -0.152 1.771
C -0.770 -0.411 -0.812
S -0.141 1.890 0.375
C 2.003 -0.695 -2.739
C 0.307 2.428 1.949
H 3.576 -1.414 -1.510
C -1.097 -0.430 1.669
C 0.495 -0.655 -2.856
C -2.255 -0.109 -0.979
H -2.681 1.024 1.515
C 1.229 -0.509 0.784
N 0.675 1.782 3.024
SMILES: C1CCO[C@@H]2CCCC[C@@]2(Sc2nnno2)CC1

37
C12H19N3O2S
H 0.441 -2.377 -0.092
C -1.450 -0.512 0.705
H -0.605 3.367 -0.903
H 2.569 -1.265 1.797
H 1.483 -3.312 0.948
H 2.714 -1.420 0.041
C -0.856 -0.942 2.058
O 1.458 0.048 0.773
H -0.242 -0.148 2.475
C 1.444 1.486 -1.125
H 0.800 -0.568 -1.086
N -1.315 -2.416 -3.367
C 1.360 2.751 -0.280
H -0.754 -3.080 1.910
H -1.682 -1.093 2.755
H 0.458 -2.382 2.962
N -0.970 -1.625 -2.295
C 0.959 -2.357 0.870
S -1.699 0.950 -1.597
H -0.149 3.969 0.677
H -0.334 1.747 1.670
C 0.761 0.308 -0.439
C -0.712 0.598 -0.071
H 1.897 2.587 0.657
C -1.631 -0.516 -2.501
C -0.053 -2.247 2.005
H -1.852 2.159 0.888
C -0.801 1.926 0.700
C 2.006 -1.260 0.863
H 2.484 1.206 -1.296
N -2.101 -1.854 -4.150
H 0.988 1.657 -2.102
H -2.459 -0.127 0.868
H 1.848 3.578 -0.795
H -1.556 -1.389 0.066
O -2.357 -0.547 -3.612
C -0.092 3.097 0.023
SMILES: C1CCO[C@@H]2CCCC[C@]2(Sc2nnno2)CC1

27
C9H16O2
H 1.354 -0.976 -0.168
H 2.421 1.507 1.029
H -2.074 -0.534 1.744
C -1.446 -1.350 1.378
C 2.290 1.783 -1.103
C -1.171 0.982 -0.615
H -1.523 1.806 -1.234
H 3.339 0.293 0.123
H 0.358 0.157 -1.890
C -1.621 -1.512 -0.136
H -3.072 0.010 -0.536
H 0.003 -1.089 2.934
H 0.602 -1.980 1.531
H -0.693 -1.890 -0.573
C 0.282 0.751 -0.965
O 0.597 0.074 1.420
H 2.788 2.745 -1.021
C -2.056 -0.235 -0.853
C -0.016 -1.130 1.846
H -2.106 -0.435 -1.927
H -1.227 1.309 0.423
H -2.372 -2.278 -0.334
H 2.647 1.273 -2.006
C 1.153 0.059 0.119
H -1.790 -2.255 1.885
O 0.896 2.015 -1.198
C 2.436 0.901 0.125
SMILES: C1CCO[C@@H]2CCO[C@@H]2CC1

29
C9H17NO2
H -2.042 1.180 -0.691
C -1.931 0.103 -0.863
C 0.346 -0.547 1.538
H -0.036 1.599 -0.376
C 1.375 0.990 -1.866
O -0.589 -0.196 -1.224
C 2.878 -0.660 -1.092
C -2.435 -0.699 0.331
H -0.687 0.551 3.091
H 0.808 1.337 -2.729
H -2.883 0.719 1.883
H -0.636 1.381 1.572
H 1.011 -0.817 2.357
H 3.437 -1.555 -1.350
H 3.567 0.116 -0.736
H -3.513 -0.832 0.216
O 2.013 -1.042 -0.033
C -2.186 -0.108 1.721
H -2.527 -0.155 -1.738
C 1.204 0.030 0.426
C 0.417 0.666 -0.725
H -2.449 -0.872 2.455
C -0.769 0.393 2.016
H 1.599 -0.876 -2.624
H -1.998 -1.696 0.249
H 2.044 1.796 -1.552
H -0.071 -1.480 1.160
H 1.854 0.823 0.831
N 2.198 -0.150 -2.247
SMILES: C1CCO[C@@H]2CNCO[C@@H]2CC1

29
C9H17NO2
C -1.034 -1.208 1.608
H 0.180 2.725 -0.870
H -1.188 -0.222 2.054
C 0.565 1.930 -1.513
H 2.070 -1.016 0.175
C 1.972 -0.246 0.947
C -1.215 -1.128 0.084
H -2.048 2.201 -1.851
C -0.985 0.228 -0.559
C 1.473 -0.853 2.241
H -2.244 -1.388 -0.165
H 1.604 2.166 -1.739
C -1.552 1.454 -2.482
O 1.113 0.793 0.500
H 0.562 -2.645 1.478
O -1.620 0.191 -1.835
H -0.586 -1.871 -0.415
C 0.285 -1.800 2.116
H 2.959 0.194 1.105
H 2.305 -1.401 2.692
H -1.461 1.007 0.056
H 0.217 1.293 -3.419
H -2.096 1.342 -3.415
H 1.228 -0.036 2.923
N -0.218 1.910 -2.744
H 0.968 -0.176 -1.327
H 0.103 -2.220 3.108
C 0.477 0.616 -0.748
H -1.834 -1.841 1.994
SMILES: C1CCO[C@@H]2CNCO[C@H]2CC1